## Computed isomers of C6H13NO2 (isolated molecules, 298.15 K, ±0.19 kcal/mol)

isomer: ΔH relative to the lowest isomer listed (kcal/mol)
N[C@@H](CCCO)[C@@H]1CO1: 0.0
N[C@@H](CCCO)[C@H]1CO1: 0.1